A relaxed molecule, calculated positions (Å). Atoms in no particular order

C1: at (-0.909, 0.313, -0.287)
H2: at (-3.815, 1.299, -1.801)
N3: at (3.168, -1.129, 0.564)
C4: at (-2.257, 0.803, -0.463)
C5: at (1.986, -0.723, 0.072)
C6: at (1.030, -0.308, 1.213)
F7: at (-1.002, 0.494, 2.025)
H8: at (-0.317, 0.039, -1.148)
O9: at (1.700, -0.685, -1.110)
O10: at (1.426, -0.387, 2.360)
H11: at (3.313, -1.127, 1.557)
H12: at (3.883, -1.426, -0.073)
C13: at (-2.809, 0.930, -1.678)
H14: at (-2.258, 0.665, -2.570)
C15: at (-0.324, 0.174, 0.915)
H16: at (-2.817, 1.070, 0.422)

Bonds of each atom but hydrogen, with their lengths:
C1: C4 1.445, H8 1.080, C15 1.344
N3: C5 1.343, H11 1.004, H12 1.003
C4: C1 1.445, C13 1.341, H16 1.081
C5: N3 1.343, C6 1.545, O9 1.217
C6: C5 1.545, O10 1.216, C15 1.468
F7: C15 1.339
O9: C5 1.217
O10: C6 1.216
C13: H2 1.079, C4 1.341, H14 1.081
C15: C1 1.344, C6 1.468, F7 1.339

Double bonds: C1=C15, C4=C13, C5=O9, C6=O10

SMILES: C=C/C=C(\F)C(=O)C(N)=O

Atoms in the order of the SMILES: C13, C4, C1, C15, F7, C6, O10, C5, N3, O9